**Calculated conformers (gas phase, atoms numbered as in the SMILES, hydrogens last, from a machine-learned potential, ±0.4 kJ/mol)**

**CO[C@]1([C@@H](C)c2ccc3c(c2)CCN3)CCO[C@@H](Br)C1**

conformer	shape	relative energy (kJ/mol)
1	C1-O2-C3-C4 62°; O2-C3-C4-C5 52°; C3-C4-C6-C7 98°; O2 on C3 axial; C4 on C3 equatorial; Br19 on C18 equatorial	0.0
2	C1-O2-C3-C4 62°; O2-C3-C4-C5 52°; C3-C4-C6-C7 -83°; O2 on C3 axial; C4 on C3 equatorial; Br19 on C18 equatorial	0.4
3	C1-O2-C3-C4 -72°; O2-C3-C4-C5 173°; C3-C4-C6-C7 -93°; O2 on C3 axial; C4 on C3 equatorial; Br19 on C18 equatorial	5.7
4	C1-O2-C3-C4 -72°; O2-C3-C4-C5 173°; C3-C4-C6-C7 -93°; O2 on C3 axial; C4 on C3 equatorial; Br19 on C18 equatorial	5.9
5	C1-O2-C3-C4 90°; O2-C3-C4-C5 177°; C3-C4-C6-C7 -82°; O2 on C3 axial; C4 on C3 equatorial; Br19 on C18 equatorial	9.5

**COC1([C@](CF)(CNC(C)=O)C(F)(F)F)CCC1**

conformer	shape	relative energy (kJ/mol)
1	C1-O2-C3-C4 175°; O2-C3-C4-C5 157°; C3-C4-C5-F6 46°; C3-C4-C7-N8 45°; C4-C7-N8-C9 101°	0.0
2	C1-O2-C3-C4 110°; O2-C3-C4-C5 179°; C3-C4-C5-F6 72°; C3-C4-C7-N8 -173°; C4-C7-N8-C9 -97°	7.2
3	C1-O2-C3-C4 180°; O2-C3-C4-C5 -64°; C3-C4-C5-F6 -72°; C3-C4-C7-N8 156°; C4-C7-N8-C9 -120°	8.4
4	C1-O2-C3-C4 -107°; O2-C3-C4-C5 51°; C3-C4-C5-F6 169°; C3-C4-C7-N8 162°; C4-C7-N8-C9 -93°	15.3
5	C1-O2-C3-C4 109°; O2-C3-C4-C5 58°; C3-C4-C5-F6 67°; C3-C4-C7-N8 -58°; C4-C7-N8-C9 149°	16.6

**COC1([C@H](CN)[C@@H]2CC[C@H](C#Cc3nnc(Cl)o3)CC2)CC1**

conformer	shape	relative energy (kJ/mol)
1	C1-O2-C3-C4 -89°; O2-C3-C4-C5 88°; C3-C4-C5-N6 -80°; C4-C5-N6-H29 174°; C3-C4-C7-C8 -51°; C4 on C7 equatorial; C11 on C10 axial	0.0
2	C1-O2-C3-C4 70°; O2-C3-C4-C5 -178°; C3-C4-C5-N6 -72°; C4-C5-N6-H29 169°; C3-C4-C7-C8 179°; C4 on C7 equatorial; C11 on C10 axial	3.3
3	C1-O2-C3-C4 -76°; O2-C3-C4-C5 -64°; C3-C4-C5-N6 -66°; C4-C5-N6-H29 -51°; C3-C4-C7-C8 -81°; C4 on C7 equatorial; C11 on C10 axial	6.8
4	C1-O2-C3-C4 159°; O2-C3-C4-C5 53°; C3-C4-C5-N6 -77°; C4-C5-N6-H29 -67°; C3-C4-C7-C8 177°; C4 on C7 equatorial; C11 on C10 axial; hydrogen bond N6-H···O2 2.22 Å	11.2
5	C1-O2-C3-C4 -76°; O2-C3-C4-C5 -62°; C3-C4-C5-N6 -68°; C4-C5-N6-H29 -62°; C3-C4-C7-C8 49°; C4 on C7 equatorial; C11 on C10 axial	17.0

**COC1([C@H](CN)[C@@H]2CC[C@@H](C#Cc3nnc(Cl)o3)CC2)CC1**

conformer	shape	relative energy (kJ/mol)
1	C1-O2-C3-C4 -73°; O2-C3-C4-C5 84°; C3-C4-C5-N6 141°; C4-C5-N6-H29 -66°; C3-C4-C7-C8 -53°; C4 on C7 equatorial; C11 on C10 equatorial	0.0
2	C1-O2-C3-C4 -101°; O2-C3-C4-C5 57°; C3-C4-C5-N6 63°; C4-C5-N6-H29 177°; C3-C4-C7-C8 -155°; C4 on C7 equatorial; C11 on C10 equatorial	3.3
3	C1-O2-C3-C4 -87°; O2-C3-C4-C5 74°; C3-C4-C5-N6 47°; C4-C5-N6-H29 64°; C3-C4-C7-C8 -49°; C4 on C7 equatorial; C11 on C10 equatorial	4.5
4	C1-O2-C3-C4 77°; O2-C3-C4-C5 -145°; C3-C4-C5-N6 -75°; C4-C5-N6-H29 -61°; C3-C4-C7-C8 -52°; C4 on C7 equatorial; C11 on C10 equatorial	5.2
5	C1-O2-C3-C4 -77°; O2-C3-C4-C5 -86°; C3-C4-C5-N6 60°; C4-C5-N6-H29 63°; C3-C4-C7-C8 -157°; C4 on C7 equatorial; C11 on C10 equatorial	6.1

**CO[C@]1([C@H](CN)CO)C[C@]1(Cl)OC(F)(F)F**

conformer	shape	relative energy (kJ/mol)
1	C1-O2-C3-C4 106°; O2-C3-C4-C5 54°; C3-C4-C5-N6 -72°; C4-C5-N6-H23 71°; C3-C4-C7-O8 64°; hydrogen bond N6-H···O2 2.24 Å; hydrogen bond O8-H···N6 1.94 Å	0.0
2	C1-O2-C3-C4 110°; O2-C3-C4-C5 51°; C3-C4-C5-N6 -74°; C4-C5-N6-H23 72°; C3-C4-C7-O8 62°; hydrogen bond N6-H···O2 2.24 Å; hydrogen bond O8-H···N6 1.95 Å	7.3
3	C1-O2-C3-C4 85°; O2-C3-C4-C5 53°; C3-C4-C5-N6 -171°; C4-C5-N6-H23 178°; C3-C4-C7-O8 89°; hydrogen bond O8-H···N6 2.15 Å	11.3
4	C1-O2-C3-C4 -73°; O2-C3-C4-C5 73°; C3-C4-C5-N6 156°; C4-C5-N6-H23 166°; C3-C4-C7-O8 67°; hydrogen bond O8-H···O2 2.10 Å	12.2
5	C1-O2-C3-C4 109°; O2-C3-C4-C5 61°; C3-C4-C5-N6 174°; C4-C5-N6-H23 171°; C3-C4-C7-O8 -59°	12.5

**CO[C@]1([C@H](CN)CO)C[C@@]1(Cl)OC(F)(F)F**

conformer	shape	relative energy (kJ/mol)
1	C1-O2-C3-C4 117°; O2-C3-C4-C5 35°; C3-C4-C5-N6 -76°; C4-C5-N6-H23 -163°; C3-C4-C7-O8 55°; hydrogen bond N6-H···O2 2.26 Å; hydrogen bond O8-H···N6 1.96 Å	0.0
2	C1-O2-C3-C4 -78°; O2-C3-C4-C5 58°; C3-C4-C5-N6 168°; C4-C5-N6-H23 -72°; C3-C4-C7-O8 -164°; hydrogen bond O8-H···N6 1.97 Å	9.4
3	C1-O2-C3-C4 -66°; O2-C3-C4-C5 -43°; C3-C4-C5-N6 176°; C4-C5-N6-H23 167°; C3-C4-C7-O8 -164°; hydrogen bond O8-H···N6 1.95 Å	11.2
4	C1-O2-C3-C4 106°; O2-C3-C4-C5 64°; C3-C4-C5-N6 -74°; C4-C5-N6-H23 -179°; C3-C4-C7-O8 -59°; hydrogen bond N6-H···O2 2.25 Å	11.5
5	C1-O2-C3-C4 -80°; O2-C3-C4-C5 62°; C3-C4-C5-N6 175°; C4-C5-N6-H23 -162°; C3-C4-C7-O8 71°; hydrogen bond O8-H···O2 2.12 Å	13.6